Computed bond dissociation enthalpies (gas phase, 298.15 K, ±2 kJ/mol)

CC(C)C(O)C(=O)OCCl

bond: radicals formed | bond dissociation enthalpy (kJ/mol)
O-H: CC(C)C([O])C(=O)OCCl + hydrogen atom, [H] | 453.8
C-H: [CH2]C(C)C(O)C(=O)OCCl + hydrogen atom, [H] | 425.2
C-H: CC(C)C(O)C(=O)O[CH]Cl + hydrogen atom, [H] | 408.0
C-O: CC(C)C(O)[C]=O + [O]CCl | 402.9
C-H: C[C](C)C(O)C(=O)OCCl + hydrogen atom, [H] | 400.9
C-C: CC(C)[CH]O + O=[C]OCCl | 378.1
C-C: methyl radical, [CH3] + C[CH]C(O)C(=O)OCCl | 371.7
C-O: CC(C)[CH]C(=O)OCCl + hydroxyl radical, [OH] | 369.7
C-O: CC(C)C(O)C([O])=O + [CH2]Cl | 363.4
C-H: CC(C)[C](O)C(=O)OCCl + hydrogen atom, [H] | 344.8
C-Cl: [CH2]OC(=O)C(O)C(C)C + chlorine atom, [Cl] | 339.2
C-C: isopropyl radical, C[CH]C + O=C([CH]O)OCCl | 305.6

CCc1nc(C)cc(S(C)(=O)=O)n1

C-H: CCc1nc(C)[c]c(S(C)(=O)=O)n1 + hydrogen atom, [H] | 488.4
C-H: [CH2]S(=O)(=O)c1cc(C)nc(CC)n1 + hydrogen atom, [H] | 438.4
C-C: ethyl radical, [CH2]C + Cc1cc(S(C)(=O)=O)n[c]n1 | 429.4
C-H: [CH2]Cc1nc(C)cc(S(C)(=O)=O)n1 + hydrogen atom, [H] | 427.8
C-C: CCc1n[c]cc(S(C)(=O)=O)n1 + methyl radical, [CH3] | 422.1
C-H: [CH2]c1cc(S(C)(=O)=O)nc(CC)n1 + hydrogen atom, [H] | 386.2
C-H: C[CH]c1nc(C)cc(S(C)(=O)=O)n1 + hydrogen atom, [H] | 369.8
C-C: methyl radical, [CH3] + [CH2]c1nc(C)cc(S(C)(=O)=O)n1 | 337.7
C-S: CCc1n[c]cc(C)n1 + C[S](=O)=O | 312.5
C-S: CCc1nc(C)cc([S](=O)=O)n1 + methyl radical, [CH3] | 306.3